# Computed geometry (gas phase, Å, at the energy minimum)

18
C7H9NS
C 0.04 0.53 0.57
C -0.50 -1.42 -0.74
C 0.85 2.85 1.84
H -1.29 -1.03 1.22
H 0.74 3.44 2.75
H 1.41 1.87 -0.43
N 1.02 0.24 -1.61
C 0.35 -0.91 -1.72
C -0.65 -0.68 0.42
S -0.20 1.42 2.06
H -1.23 -3.31 -0.04
H -2.28 -2.52 -1.21
C 0.86 0.94 -0.48
H 0.50 -1.46 -2.64
H 0.53 3.45 0.99
H -0.80 -3.29 -1.76
H 1.90 2.57 1.73
C -1.24 -2.71 -0.95
SMILES: CSc1cncc(C)c1